Interaction energies of CO/C=C/CS and c1cnc[nH]1, S···H (computed, isolated molecules, molecules kept rigid in the shapes that they have in contact, zero with the same shapes far apart, ±0.4 kJ/mol)

distance (Å): interaction energy (kJ/mol)
2.15: -15.7
2.35: -27.2
2.55: -29.8
2.75: -28.3
2.95: -25.1
3.25: -19.8
3.55: -15.1
4.05: -9.5
4.55: -6.0
5.55: -2.6
6.55: -1.3
8.55: -0.5